# Enthalpies of homolysis of COc1ccc(C(C)c2ocnc2Sc2nc(C)no2)cn1, calculated (isolated molecules, 298.15 K, some bonds left out, machine-learned potential, ±3 kJ/mol)

| bond | radicals formed | enthalpy of homolysis (kJ/mol) |
| --- | --- | --- |
| C-H | COc1ccc(C(C)c2o[c]nc2Sc2nc(C)no2)cn1 + [H] (hydrogen atom) | 497 |
| C-C | COc1ccc(C(C)c2ocnc2Sc2n[c]no2)cn1 + [CH3] (methyl radical) | 479 |
| C-H | COc1[c]cc(C(C)c2ocnc2Sc2nc(C)no2)cn1 + [H] (hydrogen atom) | 478 |
| C-H | COc1c[c]c(C(C)c2ocnc2Sc2nc(C)no2)cn1 + [H] (hydrogen atom) | 470 |
| C-H | COc1ccc(C(C)c2ocnc2Sc2nc(C)no2)[c]n1 + [H] (hydrogen atom) | 453 |
| C-C | C[CH]c1ccc(OC)nc1 + Cc1noc(Sc2[c]ocn2)n1 | 445 |
| C-O | C[O] (methoxy radical) + Cc1noc(Sc2ncoc2C(C)c2cc[c]nc2)n1 | 442 |
| C-H | [CH2]C(c1ccc(OC)nc1)c1ocnc1Sc1nc(C)no1 + [H] (hydrogen atom) | 429 |
| C-H | [CH2]Oc1ccc(C(C)c2ocnc2Sc2nc(C)no2)cn1 + [H] (hydrogen atom) | 413 |
| C-H | [CH2]c1noc(Sc2ncoc2C(C)c2ccc(OC)nc2)n1 + [H] (hydrogen atom) | 396 |
| C-S | COc1ccc(C(C)c2[c]nco2)cn1 + Cc1noc([S])n1 | 395 |
| C-C | COc1cc[c]cn1 + C[CH]c1ocnc1Sc1nc(C)no1 | 382 |
| C-S | COc1ccc(C(C)c2ocnc2[S])cn1 + Cc1n[c]on1 | 361 |
| C-O | [CH3] (methyl radical) + Cc1noc(Sc2ncoc2C(C)c2ccc([O])nc2)n1 | 305 |
| C-C | COc1ccc([CH]c2ocnc2Sc2nc(C)no2)cn1 + [CH3] (methyl radical) | 296 |